Calculated heats of reaction (gas phase, 298.15 K, ±3 kJ/mol):

| reaction | ΔH (kJ/mol) |
| --- | --- |
| O=C(O)Cc1ccc([N+](=O)[O-])cc1 + 3 [H][H] (hydrogen) → Nc1ccc(CC(=O)O)cc1 + 2 O (water) | -458 |
| O=C(O)Cc1ccc([N+](=O)[O-])cc1 + CO (methanol) → COC(=O)Cc1ccc([N+](=O)[O-])cc1 + O (water) | -23 |
| COC(=O)Cc1nccc2c(F)c(OC)ccc12 + ClCl (chlorine) → COc1ccc2c(CC(=O)OCCl)nccc2c1F + Cl (hydrogen chloride) | -118 |
| COC(=O)Cc1nccc2c(F)c(OC)ccc12 + C (methane) → COC(C)=O (methyl acetate) + COc1ccc2c(C)nccc2c1F | 4 |
| O=C(CBr)OP(=O)(O)O + C (methane) → CBr (bromomethane) + CC(=O)OP(=O)(O)O (acetyl phosphate) | -11 |
| O=C(CBr)OP(=O)(O)O + C (methane) → CCBr (bromoethane) + O=COP(=O)(O)O | 19 |